Computed geometry and vibrations (isolated molecules, Å, at the energy minimum)

NC(=O)[C@]1(Cl)CCC[C@@H](NS(=O)(=O)c2ncccn2)C[C@@H]1CO, C13H19ClN4O4S:

42
NC(=O)[C@]1(Cl)CCC[C@@H](NS(=O)(=O)c2ncccn2)C[C@@H]1CO C13H19ClN4O4S
H 0.81 3.34 1.97
H 3.01 -1.74 0.27
C -4.72 -3.05 -1.00
C -3.01 -2.11 0.11
H 0.78 -2.40 -0.24
C 2.74 2.78 -0.56
H -0.89 -0.82 -1.11
C 0.04 1.00 -0.48
S -2.42 -0.75 1.14
N -2.16 -3.10 -0.09
H 3.61 3.94 0.89
H -0.78 2.77 1.43
H -5.75 -2.98 -1.34
H 2.77 0.40 -1.26
H 1.34 -1.36 -1.53
H -1.95 -4.95 -0.98
C -3.93 -4.15 -1.28
C 2.91 0.34 -0.18
N -4.27 -2.01 -0.30
H -4.31 -4.98 -1.86
H 3.99 0.34 -0.00
H 0.71 0.95 1.54
C 2.27 -0.94 0.34
H -0.44 -1.62 1.45
N 3.46 3.82 -0.09
C 0.26 2.94 1.11
O -2.88 0.46 0.55
O 0.31 3.96 0.12
Cl 3.15 1.87 2.04
O -2.73 -1.12 2.48
H -0.94 1.47 -0.51
N -0.80 -0.80 0.99
C -0.20 -0.51 -0.33
O 2.40 2.68 -1.72
C 1.05 -1.37 -0.48
H 0.53 1.19 -1.44
C 2.36 1.65 0.41
H -0.12 3.63 -0.67
H 3.55 4.61 -0.70
H 2.04 -0.86 1.41
C 0.84 1.61 0.68
C -2.63 -4.13 -0.80

Frequencies (harmonic, cm-1): 16, 22, 34, 50, 52, 76, 96, 123, 130, 142, 169, 182, 209, 213, 245, 251, 267, 287, 301, 303, 320, 347, 367, 379, 392, 398, 410, 418, 425, 443, 484, 510, 532, 551, 576, 581, 621, 632, 648, 677, 710, 768, 770, 785, 803, 822, 839, 862, 889, 914, 941, 955, 969, 990, 1005, 1006, 1012, 1014, 1043, 1077, 1088, 1103, 1109, 1118, 1120, 1138, 1148, 1179, 1187, 1205, 1223, 1225, 1245, 1253, 1264, 1299, 1306, 1324, 1334, 1350, 1374, 1378, 1394, 1395, 1397, 1407, 1415, 1426, 1431, 1432, 1457, 1467, 1490, 1495, 1499, 1511, 1522, 1606, 1614, 1617, 1746, 3018, 3025, 3033, 3038, 3055, 3057, 3065, 3075, 3086, 3104, 3108, 3109, 3186, 3190, 3224, 3562, 3602, 3737, 3827
Zero-point energy: 210.8 kcal/mol
Entropy at 298.15 K (vibrations below 60 cm^-1 counted as 60): 646.9 J/(mol K)
Rotational constants (GHz): 0.508, 0.119, 0.113

NC(=O)[C@]1(Cl)CCC[C@]2(CCO)NCC[C@@H]2C1, C12H21ClN2O2:

38
NC(=O)[C@]1(Cl)CCC[C@]2(CCO)NCC[C@@H]2C1 C12H21ClN2O2
H -1.16 1.85 -0.75
H -2.27 -1.75 -0.05
H -2.59 -0.17 -0.73
H 1.02 -1.49 1.03
O -0.68 -2.95 1.70
H 1.51 -0.40 2.31
Cl -0.63 0.48 3.56
H 0.82 0.85 -3.45
C 0.80 -0.52 1.50
C -1.72 -0.09 1.20
H -1.40 2.50 -3.05
C 2.62 0.86 -1.32
C -0.33 1.62 -1.42
N 1.51 0.06 -1.84
C -1.86 -0.75 -0.17
H -0.02 -1.75 -0.65
H 0.61 1.53 0.89
C -0.57 -0.87 -0.98
H -1.77 -3.22 3.91
C 0.37 0.34 -0.93
H 2.51 1.88 -1.67
H -1.64 -1.55 4.35
C -0.93 -2.06 2.50
O 0.19 1.50 -3.81
H -1.55 0.75 -2.97
H 0.37 2.46 -1.33
C 2.52 0.77 0.20
H 3.57 0.48 -1.72
N -1.56 -2.27 3.66
H 2.94 1.63 0.71
H -2.67 -0.18 1.74
H 3.05 -0.12 0.54
C 1.01 0.60 0.48
C -0.85 1.58 -2.85
H 1.75 -0.92 -1.75
C -0.60 -0.61 2.11
H -0.82 -1.06 -2.03
H -1.55 0.98 1.08

Frequencies (harmonic, cm-1): 36, 49, 52, 95, 117, 157, 185, 195, 219, 255, 272, 299, 307, 321, 336, 355, 374, 384, 390, 418, 436, 486, 505, 550, 578, 606, 622, 659, 694, 707, 726, 754, 789, 828, 849, 876, 882, 894, 923, 940, 954, 970, 984, 1010, 1014, 1046, 1062, 1077, 1088, 1109, 1116, 1125, 1135, 1162, 1184, 1191, 1212, 1235, 1243, 1254, 1268, 1285, 1303, 1318, 1321, 1342, 1349, 1364, 1366, 1377, 1389, 1396, 1396, 1407, 1413, 1466, 1472, 1484, 1491, 1497, 1499, 1501, 1518, 1522, 1538, 1613, 1748, 2989, 3034, 3036, 3038, 3041, 3051, 3057, 3060, 3064, 3076, 3081, 3086, 3094, 3101, 3108, 3111, 3122, 3482, 3599, 3601, 3738
Zero-point energy: 209.4 kcal/mol
Entropy at 298.15 K (vibrations below 60 cm^-1 counted as 60): 531.6 J/(mol K)
Rotational constants (GHz): 0.776, 0.272, 0.254

NC(=O)[C@]1(Cl)CCC[C@@]2(CCO)NCC[C@@H]2C1, C12H21ClN2O2:

38
NC(=O)[C@]1(Cl)CCC[C@@]2(CCO)NCC[C@@H]2C1 C12H21ClN2O2
C -2.03 -0.30 2.51
H -1.09 0.82 -1.39
H 3.22 -0.23 -1.74
H -2.81 -1.85 0.62
H -2.38 -0.95 -0.81
H -0.27 3.03 -1.49
C 0.77 -0.07 -0.84
O -0.95 -0.59 3.01
H -3.16 -0.67 4.13
H -0.41 -1.46 -1.95
H 0.99 -2.17 -1.19
H 0.87 2.77 -0.19
O 3.85 -0.40 -1.02
C 0.18 -1.46 -1.03
N 1.43 0.35 -2.10
H -0.19 -1.90 1.07
H 0.83 0.08 -2.87
C -2.05 -1.20 0.20
H -0.94 -2.99 -0.07
H -4.05 -0.04 2.78
C -2.06 0.10 1.02
H 1.34 -0.39 1.22
C -0.31 1.02 -0.65
C 0.41 2.30 -1.06
H -0.17 0.96 1.49
Cl -3.64 0.90 0.61
H 2.49 2.14 -1.73
H 1.34 2.23 -3.06
H -1.35 2.11 0.89
C 3.06 -0.88 0.05
H 3.68 -0.85 0.94
H 2.79 -1.93 -0.11
C -0.71 -1.94 0.11
H 2.13 0.99 0.47
C -0.94 1.11 0.74
C 1.81 -0.04 0.29
C 1.49 1.83 -2.05
N -3.20 -0.40 3.17

Frequencies (harmonic, cm-1): 18, 51, 52, 107, 131, 144, 173, 201, 215, 240, 263, 273, 310, 321, 332, 345, 360, 386, 393, 411, 419, 478, 501, 539, 568, 606, 630, 673, 696, 704, 719, 762, 780, 823, 845, 865, 868, 900, 921, 937, 959, 975, 987, 998, 1029, 1054, 1074, 1089, 1099, 1108, 1112, 1122, 1128, 1153, 1181, 1186, 1207, 1241, 1252, 1266, 1281, 1288, 1294, 1310, 1322, 1341, 1360, 1365, 1375, 1383, 1386, 1395, 1400, 1407, 1418, 1468, 1479, 1488, 1493, 1500, 1500, 1504, 1506, 1526, 1530, 1612, 1747, 2996, 2999, 3003, 3038, 3044, 3053, 3053, 3066, 3068, 3080, 3084, 3088, 3091, 3099, 3103, 3120, 3123, 3499, 3605, 3606, 3742
Zero-point energy: 209.3 kcal/mol
Entropy at 298.15 K (vibrations below 60 cm^-1 counted as 60): 533.2 J/(mol K)
Rotational constants (GHz): 0.763, 0.283, 0.248

NC(=O)[C@]1(Cl)CCCc2c(C(=O)O)cccc21, C12H12ClNO3:

29
NC(=O)[C@]1(Cl)CCCc2c(C(=O)O)cccc21 C12H12ClNO3
H 1.80 -2.77 0.41
H -0.43 -2.59 3.94
C 0.07 2.75 -1.98
Cl -0.96 -2.80 0.10
H -2.05 -0.36 1.79
C 0.18 -1.57 2.31
H 0.87 -1.94 -1.80
C 1.60 -1.36 -1.23
H 1.25 0.39 -2.45
O 1.21 2.74 -2.38
C 0.11 0.60 -0.66
C 1.52 -1.73 0.24
O -0.82 3.67 -2.43
H -0.32 4.23 -3.04
C 1.34 0.13 -1.40
C -1.62 0.26 1.01
H -1.05 -3.21 2.43
N -0.54 -2.52 2.94
C -0.47 -0.17 0.35
C -0.51 1.83 -0.97
H -3.12 1.78 1.20
C -1.67 2.24 -0.32
H 2.19 -1.10 0.82
C 0.12 -1.50 0.78
H -2.13 3.18 -0.59
H 2.58 -1.60 -1.63
H 2.20 0.70 -1.03
C -2.23 1.46 0.68
O 0.88 -0.76 2.90

Frequencies (harmonic, cm-1): 38, 39, 45, 96, 125, 168, 191, 206, 220, 255, 307, 312, 333, 348, 353, 396, 405, 461, 467, 491, 526, 570, 601, 609, 612, 618, 661, 708, 739, 768, 787, 808, 830, 853, 876, 909, 943, 955, 1002, 1036, 1059, 1092, 1106, 1111, 1128, 1157, 1192, 1201, 1212, 1235, 1239, 1287, 1306, 1330, 1376, 1378, 1381, 1389, 1397, 1462, 1489, 1496, 1501, 1504, 1609, 1631, 1642, 1759, 1792, 3046, 3051, 3052, 3099, 3107, 3117, 3177, 3205, 3227, 3602, 3741, 3778
Zero-point energy: 142.0 kcal/mol
Entropy at 298.15 K (vibrations below 60 cm^-1 counted as 60): 512.3 J/(mol K)
Rotational constants (GHz): 0.794, 0.297, 0.263

NC(=O)[C@]1(Cl)O[C@H]1C(=O)CCCc1cc2cncnc2cc1O, C15H14ClN3O4:

37
NC(=O)[C@]1(Cl)O[C@H]1C(=O)CCCc1cc2cncnc2cc1O C15H14ClN3O4
H 3.54 3.66 3.42
N -3.17 -3.72 2.08
C -1.51 -0.56 -1.16
O 4.39 3.32 1.08
C 0.51 -0.69 -2.70
H -1.76 -2.64 -1.55
C -3.27 -2.66 2.92
C -2.49 -1.13 1.43
C 2.73 1.66 0.83
H -1.07 0.79 -2.79
O -1.35 1.76 -0.43
O 1.01 2.06 -2.10
C -1.86 -1.84 -0.82
H -2.26 0.98 1.81
H 3.36 2.58 -1.04
C 3.48 2.74 1.62
H 0.55 -1.78 -2.74
H -2.63 -4.28 0.18
C -0.96 -0.27 -2.53
H 2.30 2.45 3.29
C -2.15 0.19 1.08
O 3.56 0.80 0.12
C -1.66 0.47 -0.18
C 2.79 1.75 -0.63
H -0.86 1.84 -1.25
H -3.64 -2.89 3.91
C 1.67 1.24 -1.50
C -2.72 -3.45 0.87
N 3.07 2.96 2.88
Cl 1.34 0.93 1.63
H 0.87 -0.32 -3.66
H -1.55 -0.81 -3.26
H 2.45 -0.71 -1.73
N -2.96 -1.41 2.68
C 1.47 -0.25 -1.60
C -2.35 -2.16 0.47
H 1.12 -0.59 -0.62

Frequencies (harmonic, cm-1): 14, 30, 36, 46, 62, 77, 101, 111, 133, 148, 167, 194, 238, 253, 278, 297, 297, 327, 344, 353, 377, 394, 422, 427, 442, 446, 477, 493, 496, 538, 547, 569, 584, 598, 641, 644, 681, 697, 719, 740, 765, 779, 799, 830, 838, 880, 891, 895, 902, 946, 948, 954, 979, 1007, 1016, 1032, 1097, 1102, 1105, 1137, 1146, 1171, 1179, 1191, 1217, 1242, 1259, 1264, 1276, 1302, 1310, 1356, 1360, 1375, 1391, 1403, 1413, 1415, 1443, 1450, 1453, 1486, 1488, 1523, 1535, 1610, 1620, 1626, 1682, 1754, 1786, 3042, 3044, 3061, 3079, 3090, 3112, 3145, 3157, 3167, 3187, 3214, 3610, 3748, 3764
Zero-point energy: 175.1 kcal/mol
Entropy at 298.15 K (vibrations below 60 cm^-1 counted as 60): 620.1 J/(mol K)
Rotational constants (GHz): 0.412, 0.154, 0.128

NC(=O)[C@]1(Cl)O[C@@H]1C(=O)CCCc1cc2cncnc2cc1O, C15H14ClN3O4:

37
NC(=O)[C@]1(Cl)O[C@@H]1C(=O)CCCc1cc2cncnc2cc1O C15H14ClN3O4
C 0.18 -2.77 0.46
H -2.78 3.39 0.55
C 1.43 0.04 1.45
C 2.21 1.19 0.86
C -0.23 -0.15 -1.59
C -2.03 1.57 -0.35
H -0.47 3.05 -0.50
N -4.16 1.88 0.69
Cl 2.70 -3.78 0.41
C -1.49 -0.61 -1.28
O 0.02 -3.18 -0.68
C -3.00 2.35 0.32
C -4.39 0.57 0.41
H -0.57 -1.95 2.15
C 2.59 1.00 -0.62
O 0.35 0.15 1.99
N -3.60 -0.27 -0.21
H 1.62 2.10 1.01
C 1.57 1.63 -1.59
O 0.72 -0.93 -2.16
H -1.77 -1.63 -1.51
C -0.75 2.03 -0.72
H 1.85 1.37 -2.60
H 2.70 -0.06 -0.85
C 2.16 -1.28 1.43
N -0.80 -2.46 1.32
H 3.24 -1.22 1.34
H -1.74 -2.41 0.95
H 0.48 -1.86 -2.01
H 3.56 1.46 -0.80
H 3.12 1.28 1.46
C 1.58 -2.58 1.02
O 1.70 -2.26 2.37
C -2.39 0.23 -0.62
H 1.62 2.72 -1.50
C 0.16 1.19 -1.31
H -5.35 0.19 0.74

Frequencies (harmonic, cm-1): 23, 45, 47, 61, 90, 102, 125, 146, 158, 170, 180, 227, 234, 261, 270, 288, 298, 325, 338, 374, 386, 416, 423, 440, 455, 483, 504, 513, 540, 569, 577, 596, 614, 617, 643, 647, 697, 704, 744, 754, 772, 801, 811, 847, 871, 878, 899, 903, 913, 946, 950, 955, 976, 1008, 1015, 1017, 1065, 1105, 1129, 1138, 1154, 1160, 1197, 1212, 1232, 1244, 1255, 1272, 1285, 1302, 1333, 1343, 1361, 1376, 1386, 1400, 1412, 1427, 1453, 1462, 1473, 1480, 1490, 1506, 1552, 1618, 1624, 1637, 1678, 1756, 1775, 3033, 3046, 3054, 3095, 3104, 3112, 3145, 3148, 3164, 3187, 3208, 3550, 3657, 3679
Zero-point energy: 176.0 kcal/mol
Entropy at 298.15 K (vibrations below 60 cm^-1 counted as 60): 600.3 J/(mol K)
Rotational constants (GHz): 0.409, 0.196, 0.173